Enthalpies of isomers (calculated, gas phase, 298.15 K, ±0.5 kcal/mol)

C9H14O3:

{"isomer": "CC(=O)O[C@@H]1CCC(=O)[C@@H](C)C1", "delta_h_relative_to_the_lowest_isomer_listed_kcal_per_mol": 4.2}
{"isomer": "CC[C@@H]1C[C@@H](C(=O)O)CCC1=O", "delta_h_relative_to_the_lowest_isomer_listed_kcal_per_mol": 0.0}
{"isomer": "CC(=O)[C@@H]1CC[C@@H](CCO)C1=O", "delta_h_relative_to_the_lowest_isomer_listed_kcal_per_mol": 20.4}
{"isomer": "COC(=O)[C@@H]1CCC(=O)[C@@H](C)C1", "delta_h_relative_to_the_lowest_isomer_listed_kcal_per_mol": 9.4}
{"isomer": "COC[C@@H]1CC[C@@H](C(C)=O)C1=O", "delta_h_relative_to_the_lowest_isomer_listed_kcal_per_mol": 31.0}
{"isomer": "CO[C@@H]1C[C@@H](C(C)=O)CCC1=O", "delta_h_relative_to_the_lowest_isomer_listed_kcal_per_mol": 29.9}
{"isomer": "COC(=O)[C@@H]1C[C@H](C)CCC1=O", "delta_h_relative_to_the_lowest_isomer_listed_kcal_per_mol": 10.6}
{"isomer": "CC(=O)[C@@H]1CCC(=O)[C@H](CO)C1", "delta_h_relative_to_the_lowest_isomer_listed_kcal_per_mol": 18.4}
{"isomer": "O=C1[C@@H](CCO)CC[C@@H]1[C@H]1CO1", "delta_h_relative_to_the_lowest_isomer_listed_kcal_per_mol": 50.5}
{"isomer": "CC[C@@H]1CC[C@@H](CC(=O)O)C1=O", "delta_h_relative_to_the_lowest_isomer_listed_kcal_per_mol": 0.6}
{"isomer": "CC(C)[C@@H]1CC[C@@H](C(=O)O)C1=O", "delta_h_relative_to_the_lowest_isomer_listed_kcal_per_mol": 1.9}
{"isomer": "CC(=O)[C@@H]1C[C@H](CO)CCC1=O", "delta_h_relative_to_the_lowest_isomer_listed_kcal_per_mol": 20.5}

C15H23N5O2:

{"isomer": "O=C(N[C@@H]1CC[C@@H]2CC[C@H]3CCO[C@H]3[C@H]2CC1)c1nn[nH]n1", "delta_h_relative_to_the_lowest_isomer_listed_kcal_per_mol": 0.0}
{"isomer": "O=C(N[C@@H]1CC[C@@H]2CC[C@@H]3CCO[C@H]3[C@@H]2CC1)c1nn[nH]n1", "delta_h_relative_to_the_lowest_isomer_listed_kcal_per_mol": 6.7}
{"isomer": "O=C(N[C@@H]1CC[C@@H]2CC[C@H]3CCO[C@@H]3[C@H]2CC1)c1nn[nH]n1", "delta_h_relative_to_the_lowest_isomer_listed_kcal_per_mol": 1.1}
{"isomer": "O=C(N[C@@H]1CC[C@@H]2CC[C@@H]3CCO[C@@H]3[C@H]2CC1)c1nn[nH]n1", "delta_h_relative_to_the_lowest_isomer_listed_kcal_per_mol": 4.5}

C6H14N2O3S:

{"isomer": "CN(CCN)C(=O)CS(C)(=O)=O", "delta_h_relative_to_the_lowest_isomer_listed_kcal_per_mol": 0.2}
{"isomer": "CN(CS(C)(=O)=O)C(=O)CCN", "delta_h_relative_to_the_lowest_isomer_listed_kcal_per_mol": 0.0}
{"isomer": "CN(C)CC(=O)NCS(C)(=O)=O", "delta_h_relative_to_the_lowest_isomer_listed_kcal_per_mol": 2.8}